**Calculated deprotonation enthalpies (isolated molecules, 298.15 K, ±0.5 kcal/mol)**

CCC(=O)N=[N+]=[N-]:

ion formed	atom	deprotonation enthalpy (kcal/mol)
C[CH-]C(=O)N=[N+]=[N-]	C	357.6

C=CNC(=S)NC(C)C:

ion formed	atom	deprotonation enthalpy (kcal/mol)
C=CNC(=S)[N-]C(C)C	N	338.4
C=C[N-]C(=S)NC(C)C	N	339.3